**Proton affinities (calculated, isolated molecules, 298.15 K, ±0.02 eV)**

FC(F)N=CC=CC(F)(F)F:

ion formed: atom, proton affinity (eV)
FC(F)[NH+]=CC=CC(F)(F)F: N, 8.682

C#Cc1cnc(C#C)nc1:

C#Cc1cnc(C#C)[nH+]c1: N, 9.218

COC(=O)COC(=O)C(O)CO:

COC(=O)COC(=O)C(O)C[OH2+]: O, 9.081
COC(=[OH+])COC(=O)C(O)CO: O, 9.031
COC(=O)COC(=[OH+])C(O)CO: O, 8.795
COC(=O)COC(=O)C([OH2+])CO: O, 8.788
COC(=O)C[OH+]C(=O)C(O)CO: O, 8.126

NCCC(=O)OCBr:

[NH3+]CCC(=O)OCBr: N, 9.613

CP(C)(=O)C1CCCCC1:

CP(C)(=[OH+])C1CCCCC1: O, 9.750

NCC1CN1OC(F)(F)F:

[NH3+]CC1CN1OC(F)(F)F: N, 9.378
NCC1C[NH+]1OC(F)(F)F: N, 9.040

CC(C)(CN)CF:

CC(C)(C[NH3+])CF: N, 9.700